Calculated electron affinities of radicals (gas phase, 298.15 K, ±0.5 kcal/mol):

| radical | anion | electron affinity (kcal/mol) |
| --- | --- | --- |
| Cc1ccc(C[NH])s1 | Cc1ccc(C[NH-])s1 | 25.6 |